Computed geometry and vibrations (isolated molecules, Å, at the energy minimum)

**C=C[C@]1(NC)OCC[C@@H](Cc2ccncc2)[C@@H]1C, C15H22N2O**

Frequencies (harmonic, cm-1): 29, 35, 53, 88, 101, 114, 155, 173, 197, 212, 226, 251, 257, 282, 306, 335, 346, 360, 385, 404, 426, 441, 479, 524, 538, 583, 606, 620, 678, 701, 714, 756, 788, 808, 837, 860, 878, 886, 933, 943, 961, 974, 980, 998, 1003, 1009, 1017, 1027, 1036, 1078, 1090, 1091, 1102, 1120, 1130, 1136, 1157, 1171, 1179, 1186, 1221, 1237, 1238, 1248, 1262, 1281, 1299, 1310, 1326, 1337, 1350, 1357, 1374, 1392, 1397, 1408, 1419, 1445, 1446, 1454, 1484, 1492, 1496, 1507, 1510, 1514, 1520, 1532, 1537, 1610, 1648, 1689, 2986, 2999, 3020, 3026, 3028, 3033, 3037, 3082, 3092, 3102, 3105, 3111, 3136, 3137, 3150, 3167, 3168, 3181, 3184, 3188, 3243, 3514
Zero-point energy: 920 kJ/mol
Entropy at 298.15 K (vibrations below 60 cm^-1 counted as 60): 551.6 J/(mol K)
Rotational constants (GHz): 1.016, 0.204, 0.200

40
C15H22N2O
C -1.871 3.685 2.471
H -1.348 1.569 -0.842
N -3.114 3.984 2.082
C 2.543 -0.630 -0.653
C -1.415 0.055 1.488
H -0.278 2.262 2.655
C 3.225 0.166 -1.472
C 2.414 -2.945 -2.468
H 0.678 -3.197 -1.447
H 0.875 1.255 -1.791
H 2.484 -4.018 -2.630
C -1.291 2.434 2.313
C -2.022 1.409 1.714
O 0.653 -0.770 -2.181
H 0.063 -2.235 2.124
H 4.162 0.608 -1.164
H 1.485 -2.748 1.221
C 0.845 -1.899 1.446
H -3.939 0.965 0.840
H -0.324 0.777 -3.001
H 2.868 0.382 -2.469
C -3.812 3.000 1.513
H 2.043 -2.469 -3.379
H -1.799 -0.092 -1.232
H 2.940 -0.852 0.330
H -0.955 -0.284 2.417
C -0.962 0.553 -0.946
C -3.318 1.716 1.311
H -2.201 -0.661 1.233
H -1.313 4.488 2.935
N 1.558 -2.717 -1.307
H 0.439 0.748 0.658
C 1.254 -1.338 -1.011
C 0.094 0.526 -2.028
C -0.367 0.061 0.366
H -0.568 -1.991 -0.167
H 1.435 -1.147 1.972
H 3.414 -2.570 -2.265
H -4.819 3.249 1.202
C 0.244 -1.329 0.162

**C=C[C@]1(NC)OCCc2ccncc21, C11H14N2O**

Frequencies (harmonic, cm-1): 72, 83, 97, 120, 179, 185, 203, 256, 293, 307, 362, 401, 418, 439, 463, 495, 515, 569, 611, 637, 687, 729, 756, 767, 817, 844, 907, 943, 955, 962, 989, 997, 1002, 1013, 1049, 1069, 1091, 1112, 1120, 1160, 1174, 1196, 1214, 1220, 1246, 1271, 1293, 1312, 1320, 1350, 1381, 1407, 1439, 1452, 1455, 1472, 1497, 1509, 1512, 1527, 1537, 1618, 1642, 1690, 3017, 3030, 3038, 3085, 3103, 3112, 3132, 3142, 3154, 3170, 3182, 3189, 3240, 3534
Zero-point energy: 619 kJ/mol
Entropy at 298.15 K (vibrations below 60 cm^-1 counted as 60): 455.6 J/(mol K)
Rotational constants (GHz): 0.961, 0.664, 0.604

28
C11H14N2O
H 1.151 2.338 -1.035
C 1.542 1.332 -0.871
C 1.095 0.837 0.476
H -1.111 -2.384 -1.726
C 0.467 -2.750 -0.397
C 1.273 0.746 2.867
C -0.740 -0.531 -0.631
N 0.240 -0.097 2.986
H -2.319 1.659 -1.042
C 0.018 -0.036 0.585
H -2.638 -0.808 -1.198
H 2.631 1.393 -0.905
N -2.153 -0.383 -0.418
H 2.572 1.909 1.621
H -3.701 0.977 -0.160
H -1.199 -1.148 1.954
H -2.223 1.381 0.704
H 0.596 -3.775 -0.714
C -2.616 0.990 -0.232
H 1.756 1.039 3.791
C -0.474 -1.985 -0.943
H 1.167 0.832 -2.945
H 1.533 -0.558 -1.912
C -0.361 -0.470 1.858
H 1.120 -2.382 0.383
C 1.728 1.232 1.654
C 1.022 0.409 -1.954
O -0.376 0.231 -1.800

**C=C[C@]1(NCC(C)(C)C)CCCCCS1, C13H25NS**

Frequencies (harmonic, cm-1): 24, 45, 66, 84, 94, 141, 174, 198, 214, 226, 233, 253, 265, 281, 287, 301, 333, 344, 354, 388, 397, 412, 430, 469, 485, 519, 529, 598, 682, 705, 769, 780, 801, 834, 851, 881, 897, 935, 941, 952, 953, 954, 961, 977, 999, 1021, 1031, 1040, 1062, 1076, 1090, 1117, 1133, 1136, 1162, 1201, 1212, 1248, 1256, 1272, 1284, 1299, 1308, 1321, 1324, 1334, 1368, 1386, 1391, 1394, 1398, 1402, 1404, 1428, 1436, 1466, 1480, 1484, 1485, 1490, 1492, 1493, 1496, 1503, 1509, 1514, 1518, 1529, 1688, 2972, 3015, 3020, 3022, 3023, 3027, 3031, 3038, 3049, 3064, 3072, 3074, 3078, 3086, 3094, 3096, 3099, 3102, 3102, 3104, 3121, 3134, 3151, 3242, 3516
Zero-point energy: 951 kJ/mol
Entropy at 298.15 K (vibrations below 60 cm^-1 counted as 60): 547.6 J/(mol K)
Rotational constants (GHz): 0.896, 0.308, 0.286

40
C13H25NS
H 0.114 0.788 2.408
H -2.272 -1.483 4.300
H -0.267 -0.131 4.749
C 0.310 -2.086 -0.566
C -0.554 -3.006 -0.988
H 1.667 0.268 -3.540
H -2.268 0.033 3.417
H 1.358 -2.166 -0.837
H -0.035 3.370 -1.086
H -3.100 -1.961 2.128
H 1.342 3.735 -2.128
S -1.770 -0.691 0.697
H 1.520 0.144 3.227
H 0.116 -1.721 4.131
C -0.313 -0.754 3.854
H 2.437 1.856 -3.462
C 0.879 2.957 -1.520
C 1.872 1.119 -2.888
C -0.308 2.135 -3.549
H -1.475 -2.617 2.113
C -2.045 -1.690 2.185
H 0.508 1.058 0.323
C -1.780 -0.942 3.487
H -1.196 1.099 -1.316
C 0.854 -1.096 1.608
H -0.561 1.270 -4.164
C 0.570 -0.137 2.770
H 0.724 -2.124 1.949
C 0.572 1.727 -2.371
H -1.606 -2.941 -0.747
H 0.210 2.858 -4.181
H 1.895 -1.006 1.287
C 0.030 -0.900 0.326
H -1.238 2.591 -3.205
C -0.202 0.693 -1.548
H -0.355 -0.201 -2.155
H 2.490 0.773 -2.061
H -0.217 -3.836 -1.593
H 1.570 2.717 -0.711
N 0.521 0.295 -0.343